**Electron affinities of radicals, calculated (gas phase, 298.15 K, machine-learned potential, ±0.5 kcal/mol)**

{"radical": "COCCC(=S)O[CH]C(=O)O", "anion": "COCCC(=S)O[CH-]C(=O)O", "electron_affinity_kcal_per_mol": 53.2}
{"radical": "COCCC(=S)OCC([O])=O", "anion": "COCCC(=S)OCC(=O)[O-]", "electron_affinity_kcal_per_mol": 93.0}